Reaction energies (calculated, isolated molecules, 298.15 K, ±2 to 5 kJ/mol)

| reaction | type | reaction enthalpy (kJ/mol) | ΔG (kJ/mol) |
| --- | --- | --- | --- |
| CSCC(=O)NCn1ncnn1 + water, O ⇌ CSCC(=O)O + NCn1ncnn1 | hydrolysis of the C(=O)-N bond | 21 | 11 |
| CSCC(=O)NCn1ncnn1 + nitric acid, O[N+](=O)[O-] ⇌ CSCC(=O)NCn1nnc([N+](=O)[O-])n1 + water, O | nitration of the aromatic ring with nitric acid | -77 | -70 |
| CSCC(=O)NCn1ncnn1 + methane, C ⇌ CCSC + O=CNCn1ncnn1 | exchange of groups with methane | 48 | 35 |
| CSCC(=O)NCn1ncnn1 + chlorine, ClCl ⇌ O=C(CSCCl)NCn1ncnn1 + hydrogen chloride, Cl | chlorination of a saturated carbon | -104 | -102 |
| CSCC(=O)Nc1ocnc1NC(C)=O + water, O ⇌ CC(=O)Nc1ncoc1N + CSCC(=O)O | hydrolysis of the C(=O)-N bond | 9 | 0 |
| CSCC(=O)Nc1ocnc1NC(C)=O + nitric acid, O[N+](=O)[O-] ⇌ CSCC(=O)Nc1oc([N+](=O)[O-])nc1NC(C)=O + water, O | nitration of the aromatic ring with nitric acid | -81 | -75 |
| CSCC(=O)Nc1ocnc1NC(C)=O + chlorine, ClCl ⇌ CSCC(=O)Nc1ocnc1NC(=O)CCl + hydrogen chloride, Cl | chlorination of a saturated carbon | -114 | -107 |
| CSCC(=O)Nc1ocnc1NC(C)=O + water, O ⇌ acetic acid, CC(=O)O + CSCC(=O)Nc1ocnc1N | hydrolysis of the C(=O)-N bond | 6 | -1 |
| CSCC(C)(C)C1CNC(NO)C1C + hydrogen peroxide, OO ⇌ CC1C(NO)NCC1C(C)(C)CS(C)=O + water, O | oxidation of the sulfur atom with hydrogen peroxide | -203 | -196 |
| CSCC(C)(C)C1CNC(NO)C1C + chlorine, ClCl ⇌ CSCC(C)(C)C1CNC(NO)C1(C)Cl + hydrogen chloride, Cl | chlorination of a saturated carbon | -112 | -109 |
| CSCC(C)(C)C1CNC(NO)C1C + chlorine, ClCl ⇌ CSC(Cl)C(C)(C)C1CNC(NO)C1C + hydrogen chloride, Cl | chlorination of a saturated carbon | -112 | -108 |
| CSCC(C)(C)C1CNC(NO)C1C + methane, C ⇌ ethane, CC + CSCC(C)C1CNC(NO)C1C | exchange of groups with methane | 16 | 10 |
| CSCC(C)(C)CSC1Cc2[nH]ncc2O1 + methane, C ⇌ CC(C)(C)CSC1Cc2[nH]ncc2O1 + dimethyl sulfide, CSC | exchange of groups with methane | 17 | 6 |
| CSCC(C)(C)CSC1Cc2[nH]ncc2O1 + hydrogen peroxide, OO ⇌ CS(=O)CC(C)(C)CSC1Cc2[nH]ncc2O1 + water, O | oxidation of the sulfur atom with hydrogen peroxide | -210 | -204 |
| CSCC(C)(C)CSC1Cc2[nH]ncc2O1 + nitric acid, O[N+](=O)[O-] ⇌ CSCC(C)(C)CSC1Cc2[nH]nc([N+](=O)[O-])c2O1 + water, O | nitration of the aromatic ring with nitric acid | -100 | -94 |
| CSCC(C)(C)CSC1Cc2[nH]ncc2O1 + hydrogen peroxide, OO ⇌ CSCC(C)(C)CS(=O)C1Cc2[nH]ncc2O1 + water, O | oxidation of the sulfur atom with hydrogen peroxide | -209 | -202 |
| CSCC(C)(C)c1cccc(O)c1 + chlorine, ClCl ⇌ CSCC(C)(C)c1cc(O)ccc1Cl + hydrogen chloride, Cl | chlorination of the aromatic ring | -108 | -106 |
| CSCC(C)(C)c1cccc(O)c1 + hydrogen peroxide, OO ⇌ CS(=O)CC(C)(C)c1cccc(O)c1 + water, O | oxidation of the sulfur atom with hydrogen peroxide | -215 | -209 |
| CSCC(C)(C)c1cccc(O)c1 + chlorine, ClCl ⇌ CSCC(C)(C)c1cccc(O)c1Cl + hydrogen chloride, Cl | chlorination of the aromatic ring | -114 | -110 |
| CSCC(C)(C)c1cccc(O)c1 + chlorine, ClCl ⇌ CC(C)(CSCCl)c1cccc(O)c1 + hydrogen chloride, Cl | chlorination of a saturated carbon | -121 | -116 |
| CSCC(C)c1ncccc1NCCc1cc(C(F)F)ncn1 + chlorine, ClCl ⇌ CSCC(CCl)c1ncccc1NCCc1cc(C(F)F)ncn1 + hydrogen chloride, Cl | chlorination of a saturated carbon | -124 | -122 |
| CSCC(C)c1ncccc1NCCc1cc(C(F)F)ncn1 + nitric acid, O[N+](=O)[O-] ⇌ CSCC(C)c1nccc([N+](=O)[O-])c1NCCc1cc(C(F)F)ncn1 + water, O | nitration of the aromatic ring with nitric acid | -111 | -102 |
| CSCC(C)c1ncccc1NCCc1cc(C(F)F)ncn1 + nitric acid, O[N+](=O)[O-] ⇌ CSCC(C)c1ncccc1NCCc1cc(C(F)F)nc([N+](=O)[O-])n1 + water, O | nitration of the aromatic ring with nitric acid | -120 | -111 |
| CSCC(C)c1ncccc1NCCc1cc(C(F)F)ncn1 + chlorine, ClCl ⇌ CSC(Cl)C(C)c1ncccc1NCCc1cc(C(F)F)ncn1 + hydrogen chloride, Cl | chlorination of a saturated carbon | -136 | -131 |
| CSCC1(C(F)(F)F)CCCCC1 + methane, C ⇌ CSCC1(C)CCCCC1 + fluoroform, FC(F)F | exchange of groups with methane | 29 | 22 |
| CSCC1(C(F)(F)F)CCCCC1 + hydrogen peroxide, OO ⇌ CS(=O)CC1(C(F)(F)F)CCCCC1 + water, O | oxidation of the sulfur atom with hydrogen peroxide | -221 | -213 |
| CSCC1(C(F)(F)F)CCCCC1 + methane, C ⇌ CC1(C(F)(F)F)CCCCC1 + dimethyl sulfide, CSC | exchange of groups with methane | 0 | -8 |
| CSCC1(C(F)(F)F)CCCCC1 + chlorine, ClCl ⇌ CSCC1(C(F)(F)F)CCC(Cl)CC1 + hydrogen chloride, Cl | chlorination of a saturated carbon | -134 | -130 |
| CSCC1(C(F)F)CC(OCc2cccnc2O)NC1[Si](C)(C)C + chlorine, ClCl ⇌ CSCC1(C(F)F)C(Cl)C(OCc2cccnc2O)NC1[Si](C)(C)C + hydrogen chloride, Cl | chlorination of a saturated carbon | -99 | -97 |
| CSCC1(C(F)F)CC(OCc2cccnc2O)NC1[Si](C)(C)C + methane, C ⇌ CSCC1(C)CC(OCc2cccnc2O)NC1[Si](C)(C)C + FCF | exchange of groups with methane | 40 | 29 |
| CSCC1(C(F)F)CC(OCc2cccnc2O)NC1[Si](C)(C)C + chlorine, ClCl ⇌ CSCC1(C(F)F)CC(OCc2ccc(Cl)nc2O)NC1[Si](C)(C)C + hydrogen chloride, Cl | chlorination of the aromatic ring | -131 | -127 |
| CSCC1(C(F)F)CC(OCc2cccnc2O)NC1[Si](C)(C)C + methane, C ⇌ CC1(C(F)F)CC(OCc2cccnc2O)NC1[Si](C)(C)C + dimethyl sulfide, CSC | exchange of groups with methane | 10 | -1 |
| CSCC1CC1NC(=O)C1CCNCSCC1 + chlorine, ClCl ⇌ CSCC1C(Cl)C1NC(=O)C1CCNCSCC1 + hydrogen chloride, Cl | chlorination of a saturated carbon | -113 | -112 |
| CSCC1CC1NC(=O)C1CCNCSCC1 + water, O ⇌ CSCC1CC1N + O=C(O)C1CCNCSCC1 | hydrolysis of the C(=O)-N bond | 26 | 15 |
| CSCC1CC1NC(=O)C1CCNCSCC1 + methane, C ⇌ CC1CCNCSCC1 + CSCC1CC1NC=O | exchange of groups with methane | 42 | 28 |
| CSCC1CC1NC(=O)C1CCNCSCC1 + hydrogen peroxide, OO ⇌ CS(=O)CC1CC1NC(=O)C1CCNCSCC1 + water, O | oxidation of the sulfur atom with hydrogen peroxide | -214 | -207 |
| CSCC1CC1S + chlorine, ClCl ⇌ CSC(Cl)C1CC1S + hydrogen chloride, Cl | chlorination of a saturated carbon | -126 | -124 |
| CSCC1CC1S + chlorine, ClCl ⇌ CSCC1CC1(S)Cl + hydrogen chloride, Cl | chlorination of a saturated carbon | -116 | -113 |
| CSCC1CC1S + hydrogen, [H][H] ⇌ CSCCC(C)S | opening of the three-membered ring with hydrogen | -153 | -119 |
| CSCC1CC1S + hydrogen, [H][H] ⇌ CSCC(C)CS | opening of the three-membered ring with hydrogen | -153 | -119 |
| CSCC1CCCS1 + chlorine, ClCl ⇌ ClCSCC1CCCS1 + hydrogen chloride, Cl | chlorination of a saturated carbon | -114 | -110 |
| CSCC1CCCS1 + hydrogen peroxide, OO ⇌ CSCC1CCCS1=O + water, O | oxidation of the sulfur atom with hydrogen peroxide | -214 | -209 |
| CSCC1CCCS1 + methane, C ⇌ CC1CCCS1 + dimethyl sulfide, CSC | exchange of groups with methane | 16 | 9 |
| CSCC1CCCS1 + chlorine, ClCl ⇌ CSCC1CCC(Cl)S1 + hydrogen chloride, Cl | chlorination of a saturated carbon | -123 | -121 |